Computed isomers (gas phase, 298.15 K, ±1 kJ/mol)

C8H9NO2:

| isomer | relative enthalpy (kJ/mol) |
| --- | --- |
| C[C@@H]1NC(=O)[C@@H]1c1ccco1 | 0 |
| C[C@@H]1NC(=O)[C@H]1c1ccco1 | 0 |

C12H12ClF3N2O2S:

| isomer | relative enthalpy (kJ/mol) |
| --- | --- |
| CC(=O)[C@@H]1N[C@H](Cl)[C@@H](OC(F)(F)F)[C@H]1Sc1ccncc1 | 0 |
| CC(=O)[C@@H]1N[C@@H](Cl)[C@H](OC(F)(F)F)[C@H]1Sc1ccncc1 | 5 |
| CC(=O)[C@@H]1N[C@@H](Cl)[C@@H](OC(F)(F)F)[C@@H]1Sc1ccncc1 | 10 |
| CC(=O)[C@@H]1N[C@H](Cl)[C@@H](OC(F)(F)F)[C@@H]1Sc1ccncc1 | 15 |

C11H16F4N2O2S:

| isomer | relative enthalpy (kJ/mol) |
| --- | --- |
| C[C@@H]1[C@@H](NO)[C@@]2(C(F)(F)F)CS[C@@]2(F)C[C@@]1(C)C(N)=O | 0 |
| C[C@@H]1[C@@H](NO)[C@@]2(C(F)(F)F)CS[C@@]2(F)C[C@]1(C)C(N)=O | 1 |
| C[C@@H]1[C@@H](NO)[C@]2(C(F)(F)F)CS[C@]2(F)C[C@@]1(C)C(N)=O | 5 |
| C[C@@H]1[C@@H](NO)[C@@]2(C(F)(F)F)CS[C@]2(F)C[C@]1(C)C(N)=O | 74 |

C5H10BrNO:

| isomer | relative enthalpy (kJ/mol) |
| --- | --- |
| O[C@@H]1NCCC[C@@H]1Br | 0 |
| O[C@@H]1NCCC[C@H]1Br | 1 |

C12H15BO2:

| isomer | relative enthalpy (kJ/mol) |
| --- | --- |
| OB(O)[C@@H]1CCC=C[C@H]1c1ccccc1 | 0 |
| OB(O)[C@@H]1CCC=C[C@@H]1c1ccccc1 | 6 |

C8H10N2O2:

| isomer | relative enthalpy (kJ/mol) |
| --- | --- |
| CC(=O)/C=C/c1c(O)n[nH]c1C | 0 |
| CC(=O)/C=C\c1c(O)n[nH]c1C | 10 |

C4H6O3:

| isomer | relative enthalpy (kJ/mol) |
| --- | --- |
| C/C(O)=C/C(=O)O | 0 |
| COC(=O)CC=O | 87 |
| O=CCC(=O)CO | 125 |
| O=C/C=C/C(O)O | 147 |
| CC(=O)[C@@H]1COO1 | 435 |
| C1O[C@@H]1[C@@H]1COO1 | 552 |

C7H12O2S:

| isomer | relative enthalpy (kJ/mol) |
| --- | --- |
| CSC[C@@H](CC=O)[C@@H]1CO1 | 0 |
| CSC[C@@H](CC=O)[C@H]1CO1 | 4 |